Geometry, calculated (gas phase, Å, at the energy minimum):

36
C12H22N2
H 0.876 -3.143 -0.303
H -0.510 -3.588 1.436
N -2.310 -2.533 1.859
H -0.099 -0.943 2.162
H 0.373 2.488 -2.699
H 1.903 0.271 -2.559
C 0.597 2.767 0.638
H -0.956 3.317 -0.765
H -2.882 -0.706 1.382
C 0.449 1.241 0.454
H 1.479 -1.775 0.592
H -1.689 0.948 0.387
C 1.199 -1.449 -1.531
N -2.163 -1.104 1.977
H 0.435 4.400 -0.823
C -1.286 -3.021 0.913
H -1.275 -1.472 -0.580
H 2.502 0.159 -0.920
C 1.608 0.019 -1.536
C 0.770 2.408 -1.687
H 2.043 -2.028 -1.914
H 0.046 3.134 1.503
H -0.432 0.653 -1.438
H 1.278 0.733 0.953
C -0.864 -0.753 1.398
H -2.116 -2.903 2.779
C 0.541 1.011 -1.086
C 0.775 -2.061 -0.196
C 0.133 3.362 -0.688
H 0.386 -1.591 -2.250
H 1.846 2.605 -1.738
H -1.058 1.259 1.994
H 1.648 3.021 0.786
C -0.660 -1.776 0.273
H -1.732 -3.675 0.163
C -0.855 0.725 1.063

Structure: C1C[C@H]2CCC[C@H]3CNN[C@@H]3C[C@@H]2C1

36
C12H22N2
H 0.468 3.059 1.826
C -0.173 2.182 1.744
C -0.494 1.557 3.120
C -1.090 -1.410 -1.271
N 0.683 -1.650 -2.944
H 0.652 2.196 -0.880
C 1.552 -0.622 -3.483
H 0.948 -1.935 -0.878
H -0.924 -2.594 0.505
H -1.087 2.506 1.242
C 0.133 0.157 3.069
C 0.289 1.210 -0.573
H 2.594 -0.873 -3.243
H -1.419 -2.254 -1.885
H 1.592 1.135 1.103
H -0.193 -1.592 -3.448
C -1.397 -0.626 1.208
H 2.029 0.045 -0.978
H 1.780 1.351 -2.908
C 0.037 -0.229 1.590
H -0.776 1.202 -0.809
H 1.184 0.209 3.361
H -1.963 0.249 0.876
H -1.627 -0.534 -1.643
H -1.904 -0.984 2.108
H 1.447 -0.546 -4.563
C 0.514 1.072 0.922
N 1.113 0.594 -2.807
H -0.360 -0.558 3.726
C -1.506 -1.733 0.162
H -0.114 2.149 3.950
H -2.547 -2.063 0.132
C 0.405 -1.256 -1.539
H -1.573 1.475 3.253
H 0.708 -1.060 1.361
C 1.021 0.173 -1.407

Structure: C1C[C@H]2CCC[C@H]3NCN[C@H]3C[C@H]2C1

36
C12H22N2
H 1.989 1.161 -1.624
H -1.315 1.190 0.392
H -1.537 -0.738 1.217
H 1.187 2.119 -2.855
H -0.323 -0.181 -3.104
C 0.141 -2.087 2.886
N 1.251 -1.527 2.114
H 1.110 3.992 -1.394
H -0.810 3.443 -0.165
H -2.220 -2.636 -0.271
H 2.174 3.092 -0.339
H -2.298 -0.354 -1.235
N -0.871 -2.555 1.946
C -0.284 -0.284 -2.017
H -0.302 -1.292 3.488
H 1.694 0.890 0.801
H 1.844 -2.293 1.822
C 0.055 2.856 0.147
C 0.662 0.577 0.977
C -1.293 -2.082 -0.435
C -0.159 1.125 -1.447
C -0.843 -1.522 0.902
C 1.150 1.837 -1.803
H 1.147 -1.300 0.038
H -0.543 -3.425 1.537
C 0.607 -0.946 0.914
H 0.315 3.169 1.159
H 0.440 0.864 2.009
C -1.525 -1.061 -1.550
C 1.215 3.053 -0.854
H 0.620 -0.861 -1.815
H -0.978 1.708 -1.889
H -1.945 -1.604 -2.398
H 0.478 -2.881 3.549
H -0.545 -2.810 -0.771
C -0.287 1.362 0.068

Structure: C1C[C@H]2CCC[C@H]3NCN[C@@H]3C[C@H]2C1

36
C12H22N2
H 0.039 -1.140 2.762
H -2.425 2.275 -2.917
H 0.337 -2.292 0.421
H -2.241 -0.438 2.227
C 2.778 -0.636 -0.501
H 2.434 -0.961 2.138
H 0.861 -1.075 -1.367
H 2.925 -2.778 -0.262
H -1.681 -1.167 -0.680
H 0.041 0.344 1.857
C -2.115 -0.523 0.090
C 1.237 -0.548 -0.486
C -2.216 2.578 -1.891
H 2.019 -2.671 2.054
H -0.745 0.470 -2.029
H 1.483 1.384 -1.333
H 0.929 1.448 0.324
C 0.800 0.913 -0.623
H 3.189 0.245 0.000
H -0.522 3.144 -0.925
C -1.645 -0.960 1.473
H -3.478 2.095 -0.327
C 3.120 -1.873 0.318
H -2.580 3.595 -1.752
H -3.195 -0.655 0.022
H 3.175 -0.648 -1.515
C 2.122 -1.763 1.461
N -2.863 1.616 -0.967
C -0.167 -0.725 1.772
H 4.158 -1.900 0.645
C -0.595 1.138 -1.172
H -1.859 -2.025 1.595
C -1.784 0.934 -0.230
C 0.802 -1.369 0.782
N -0.775 2.505 -1.673
H -1.560 1.464 0.708

Structure: C1C[C@H]2CCC[C@@H]3NCN[C@H]3C[C@H]2C1

36
C12H22N2
H -0.335 2.823 0.688
H -0.571 -1.106 1.536
C -0.461 1.011 1.929
H -0.923 0.959 4.062
H -2.184 0.992 -0.538
C 0.236 2.285 1.442
H -0.517 -2.918 -3.094
N 0.372 3.072 2.666
H 0.463 -0.036 3.629
C -1.813 -0.031 -0.584
H -2.366 -0.616 0.164
C -0.049 0.904 3.417
H -1.540 1.150 1.865
H -0.153 0.089 -2.798
C -0.004 -1.980 -3.314
C 0.863 2.111 3.650
H -0.101 -1.792 -4.382
H 0.790 2.514 4.659
H -2.499 -1.625 -1.915
C 1.489 -2.052 -2.862
H -2.571 -0.030 -2.659
C -0.068 -0.214 1.123
H 2.218 -1.773 -0.789
H 1.208 2.015 1.003
H 1.010 -0.371 1.227
C 0.140 -1.130 -1.121
H 1.009 3.848 2.545
H -0.209 -2.113 -0.744
H 1.909 1.828 3.467
N -0.360 -0.058 -0.288
C -1.989 -0.664 -1.995
H 1.804 -3.086 -2.733
H 2.144 -1.614 -3.613
C -0.549 -0.866 -2.438
H 2.011 -0.265 -1.685
C 1.596 -1.260 -1.520

Structure: C1C[C@H]2CCN(C[C@H]3CCNC3)[C@@H]2C1

38
C11H22N4S
H 3.565 -2.265 -1.072
H -0.122 -0.618 2.320
H -3.087 -1.326 2.068
C -2.108 -0.934 -0.472
H -1.957 -1.333 -1.474
S 3.536 -0.532 0.596
C 2.867 0.661 -1.540
C -2.037 -1.577 1.893
H -2.369 1.560 -1.114
H -1.038 -2.466 0.344
C -0.816 2.539 -0.193
H 0.498 -0.778 0.421
H 0.229 -1.590 -1.842
H 0.320 1.937 1.583
C -0.720 2.063 1.283
C 2.176 -0.700 -1.724
H 2.035 1.074 0.226
H 2.297 1.465 -2.010
C 0.657 -0.605 -1.607
H -1.455 3.414 -0.304
N 2.985 0.934 -0.107
H 2.401 -1.094 -2.717
H 0.169 2.800 -0.576
H -1.804 -2.432 2.526
H 2.021 -2.281 -0.215
C 2.780 -1.636 -0.660
H -3.144 -0.588 -0.410
N 0.245 -0.110 -0.296
N -1.928 -2.009 0.499
H 3.868 0.637 -1.969
C -1.172 0.236 -0.176
H -2.524 0.929 1.271
H -1.184 2.766 1.973
N -1.373 1.421 -0.997
H -1.458 -0.026 3.285
C -1.446 0.724 1.251
H 0.275 0.100 -2.346
C -1.184 -0.358 2.281

Structure: C1C[C@H]2CCN[C@]2(NC[C@H]2CNSC2)CN1